# Conformers (computed, isolated molecules, atoms numbered as in the SMILES, hydrogens last, from a machine-learned potential, ±0.4 kJ/mol)

## C=C(O)N(C)c1cccc2csc(/N=N/c3ccnnn3)c12

conformer  shape                                                                                                                              energy above the lowest (kJ/mol)
1          C1-C2-O3-H25 127°; C1-C2-N4-C5 114°; C2-N4-C6-C7 122°; S12-C13-N14-N15 2°; N14-N15-C16-C17 175°; hydrogen bond O3-H···N21 1.98 Å   0.0
2          C1-C2-O3-H25 145°; C1-C2-N4-C5 114°; C2-N4-C6-C7 119°; S12-C13-N14-N15 5°; N14-N15-C16-C17 36°                                     16.5
3          C1-C2-O3-H25 159°; C1-C2-N4-C5 -9°; C2-N4-C6-C7 -32°; S12-C13-N14-N15 1°; N14-N15-C16-C17 -16°                                     18.0
4          C1-C2-O3-H25 -154°; C1-C2-N4-C5 11°; C2-N4-C6-C7 31°; S12-C13-N14-N15 -4°; N14-N15-C16-C17 152°                                    21.8
5          C1-C2-O3-H25 133°; C1-C2-N4-C5 128°; C2-N4-C6-C7 126°; S12-C13-N14-N15 168°; N14-N15-C16-C17 16°; hydrogen bond O3-H···N21 2.05 Å  25.3

## N#CC[C@@H]1C[N@]1[SiH3]

conformer  shape             energy above the lowest (kJ/mol)
1          C2-C3-C4-C5 -90°  0.0
2          C2-C3-C4-C5 147°  0.2

15
N#CC[C@@H]1C[N@]1[SiH3] conformer 1, 0.0 kJ/mol
N 2.982 1.616 1.576
C 1.912 1.242 1.349
C 0.574 0.734 1.045
C 0.651 -0.594 0.322
C 0.716 -0.621 -1.156
N -0.480 -1.068 -0.446
Si -2.050 -0.383 -0.622
H 0.052 1.469 0.433
H 0.024 0.629 1.981
H 1.179 -1.368 0.866
H 1.285 -1.394 -1.653
H 0.677 0.334 -1.671
H -2.810 -0.662 0.609
H -2.033 1.085 -0.844
H -2.679 -1.019 -1.789

15
N#CC[C@@H]1C[N@]1[SiH3] conformer 2, 0.2 kJ/mol
N -2.825 0.926 -1.252
C -2.091 0.113 -0.885
C -1.134 -0.897 -0.427
C 0.275 -0.578 -0.875
C 1.409 -0.966 -0.003
N 1.054 0.434 -0.197
Si 0.588 1.537 1.046
H -1.439 -1.866 -0.822
H -1.183 -0.951 0.661
H 0.420 -0.605 -1.949
H 2.343 -1.281 -0.447
H 1.166 -1.430 0.948
H -0.333 0.937 2.043
H 1.822 1.936 1.741
H -0.071 2.691 0.418

## C#C/C(=C/n1nnc([N+](=O)[O-])n1)OCNO

conformer  shape                                                                                                                                energy above the lowest (kJ/mol)
1          C3-C4-N5-N6 -147°; N7-C8-N9-O10 -178°; C2-C3-O13-C14 54°; C3-O13-C14-N15 70°; O13-C14-N15-O16 83°; hydrogen bond O16-H···N12 2.17 Å  0.0
2          C3-C4-N5-N6 44°; N7-C8-N9-O10 -5°; C2-C3-O13-C14 51°; C3-O13-C14-N15 65°; O13-C14-N15-O16 80°; hydrogen bond O16-H···N6 2.09 Å       3.4
3          C3-C4-N5-N6 40°; N7-C8-N9-O10 -3°; C2-C3-O13-C14 44°; C3-O13-C14-N15 114°; O13-C14-N15-O16 -61°; hydrogen bond O16-H···N6 2.05 Å     8.2
4          C3-C4-N5-N6 -10°; N7-C8-N9-O10 -175°; C2-C3-O13-C14 14°; C3-O13-C14-N15 68°; O13-C14-N15-O16 55°                                     13.1
5          C3-C4-N5-N6 -9°; N7-C8-N9-O10 5°; C2-C3-O13-C14 -5°; C3-O13-C14-N15 170°; O13-C14-N15-O16 -66°                                       16.0

## C#C/C(=C\n1nnc([N+](=O)[O-])n1)OCNO

conformer  shape                                                                                                energy above the lowest (kJ/mol)
1          C3-C4-N5-N6 173°; N7-C8-N9-O10 179°; C2-C3-O13-C14 31°; C3-O13-C14-N15 61°; O13-C14-N15-O16 55°      0.0
2          C3-C4-N5-N6 -176°; N7-C8-N9-O10 0°; C2-C3-O13-C14 38°; C3-O13-C14-N15 63°; O13-C14-N15-O16 83°       3.0
3          C3-C4-N5-N6 178°; N7-C8-N9-O10 179°; C2-C3-O13-C14 25°; C3-O13-C14-N15 168°; O13-C14-N15-O16 -63°    5.3
4          C3-C4-N5-N6 -174°; N7-C8-N9-O10 -5°; C2-C3-O13-C14 -157°; C3-O13-C14-N15 -102°; O13-C14-N15-O16 70°  5.5
5          C3-C4-N5-N6 176°; N7-C8-N9-O10 178°; C2-C3-O13-C14 45°; C3-O13-C14-N15 81°; O13-C14-N15-O16 -87°     8.6

## N#C[C@@H]1C[C@@H]2[C@@H](NO)COC[C@]12/N=C/c1nn[nH]n1

conformer  shape                                                                                                                                                energy above the lowest (kJ/mol)
1          C5-C6-N7-O8 177°; C6-N7-O8-H26 127°; C11-C12-N13-C14 -112°; N13-C14-C15-N16 180°; C4 on C5 axial; N7 on C6 axial; N13 on C12 axial; C3 on C12 axial  0.0
2          C5-C6-N7-O8 -170°; C6-N7-O8-H26 -129°; C11-C12-N13-C14 89°; N13-C14-C15-N16 -177°                                                                    0.3
3          C5-C6-N7-O8 177°; C6-N7-O8-H26 127°; C11-C12-N13-C14 -112°; N13-C14-C15-N16 1°; C4 on C5 axial; N7 on C6 axial; N13 on C12 axial; C3 on C12 axial    1.6
4          C5-C6-N7-O8 179°; C6-N7-O8-H26 126°; C11-C12-N13-C14 21°; N13-C14-C15-N16 0°                                                                         3.9
5          C5-C6-N7-O8 -52°; C6-N7-O8-H26 -125°; C11-C12-N13-C14 22°; N13-C14-C15-N16 -178°                                                                     4.1

## COC(=O)c1nc2ccccc2[nH]1

conformer  shape                               energy above the lowest (kJ/mol)
1          C1-O2-C3-O4 0°; O2-C3-C5-N6 0°      0.0
2          C1-O2-C3-O4 0°; O2-C3-C5-N6 -180°   8.5
3          C1-O2-C3-O4 -180°; O2-C3-C5-N6 -1°  21.9